Enthalpies of isomers (computed, gas phase, 298.15 K)

C11H17N5O2SSi (±0.9 kcal/mol)

| isomer | enthalpy above the lowest of these (kcal/mol) |
| --- | --- |
| CSc1nc([Si](C)(C)C[N+](=O)[O-])c(Cn2ccnc2)[nH]1 | 23.3 |
| C[Si](C)(C)c1ccccc1S(=O)(=O)CNc1nnn[nH]1 | 0.0 |

C13H15N3O6 (±0.3 kcal/mol)

| isomer | enthalpy above the lowest of these (kcal/mol) |
| --- | --- |
| COc1c(CN)ccc2c1C[C@@](OC)([N+](=O)[O-])O[C@@H](C#N)O2 | 3.0 |
| COc1c(CN)ccc2c1C[C@@](OC)([N+](=O)[O-])O[C@H](C#N)O2 | 0.0 |

C8H8BN3O4S (±0.7 kcal/mol)

| isomer | enthalpy above the lowest of these (kcal/mol) |
| --- | --- |
| NS(=O)(=O)c1ccc2nc(B(O)O)cnc2c1 | 7.9 |
| Cc1oc(C(=O)Nc2ncns2)cc1B(O)O | 0.0 |

C7H11FO (±0.19 kcal/mol)

| isomer | enthalpy above the lowest of these (kcal/mol) |
| --- | --- |
| O=C[C@@H]1CC[C@H](CF)C1 | 0.0 |
| O=C[C@@H]1CC[C@@H](CF)C1 | 0.0 |